Deprotonation enthalpies of CC=CC(=O)O, calculated (isolated molecules, 298.15 K, ±0.018 eV)

ion formed	atom	deprotonation enthalpy (eV)
CC=CC(=O)[O-]	O	15.012